Bond strengths, computed (gas phase, 298.15 K, some bonds left out, ±2 kJ/mol)

NCC=NOC(=O)CC(=O)O:

| bond | radicals formed | bond dissociation enthalpy (kJ/mol) |
| --- | --- | --- |
| C-N | amino radical ([NH2]) + [CH2]C=NOC(=O)CC(=O)O | 303.2 |
| C-C | [CH2]N + [CH]=NOC(=O)CC(=O)O | 380.0 |
| N-O | [N]=CCN + [O]C(=O)CC(=O)O | 220.8 |
| C-O | NCC=N[O] + O=[C]CC(=O)O | 307.6 |
| C-C | NCC=NO[C]=O + [CH2]C(=O)O | 356.2 |
| C-C | [CH2]C(=O)ON=CCN + O=[C]O | 362.4 |
| C-O | NCC=NOC(=O)C[C]=O + hydroxyl radical ([OH]) | 457.3 |
| N-H | [NH]CC=NOC(=O)CC(=O)O + hydrogen atom ([H]) | 423.7 |
| C-H | N[CH]C=NOC(=O)CC(=O)O + hydrogen atom ([H]) | 325.2 |
| C-H | NCC=NOC(=O)[CH]C(=O)O + hydrogen atom ([H]) | 390.3 |
| O-H | NCC=NOC(=O)CC([O])=O + hydrogen atom ([H]) | 458.0 |

N#CN1CC(Br)c2c1cnnc2S:

| bond | radicals formed | bond dissociation enthalpy (kJ/mol) |
| --- | --- | --- |
| C-N | [C]#N + Sc1nncc2c1C(Br)C[N]2 | 412.5 |
| C-Br | N#CN1C[CH]c2c1cnnc2S + bromine atom ([Br]) | 226.8 |
| C-S | N#CN1CC(Br)c2[c]nncc21 + sulfanyl radical ([SH]) | 369.7 |
| C-H | N#CN1C[C](Br)c2c1cnnc2S + hydrogen atom ([H]) | 361.7 |
| C-H | N#CN1CC(Br)c2c1[c]nnc2S + hydrogen atom ([H]) | 464.0 |
| S-H | N#CN1CC(Br)c2c1cnnc2[S] + hydrogen atom ([H]) | 367.1 |

CN=CC=CCF:

| bond | radicals formed | bond dissociation enthalpy (kJ/mol) |
| --- | --- | --- |
| C-N | methyl radical ([CH3]) + [N]=CC=CCF | 317.9 |
| C-C | [CH]=NC + [CH]=CCF | 438.6 |
| C-C | [CH]=CC=NC + [CH2]F | 429.9 |
| C-F | [CH2]C=CC=NC + fluorine atom ([F]) | 388.7 |
| C-H | [CH2]N=CC=CCF + hydrogen atom ([H]) | 349.8 |
| C-H | CN=[C]C=CCF + hydrogen atom ([H]) | 409.3 |
| C-H | CN=C[C]=CCF + hydrogen atom ([H]) | 448.2 |
| C-H | CN=CC=[C]CF + hydrogen atom ([H]) | 463.3 |
| C-H | CN=CC=C[CH]F + hydrogen atom ([H]) | 336.0 |

CC(C)C1COC(=O)C1Cl:

| bond | radicals formed | bond dissociation enthalpy (kJ/mol) |
| --- | --- | --- |
| C-C | methyl radical ([CH3]) + C[CH]C1COC(=O)C1Cl | 372.0 |
| C-C | isopropyl radical (C[CH]C) + O=C1OC[CH]C1Cl | 364.7 |
| C-Cl | CC(C)C1[CH]C(=O)OC1 + chlorine atom ([Cl]) | 321.3 |
| C-H | [CH2]C(C)C1COC(=O)C1Cl + hydrogen atom ([H]) | 427.1 |
| C-H | C[C](C)C1COC(=O)C1Cl + hydrogen atom ([H]) | 407.8 |
| C-H | CC(C)[C]1COC(=O)C1Cl + hydrogen atom ([H]) | 401.4 |
| C-H | CC(C)C1[CH]OC(=O)C1Cl + hydrogen atom ([H]) | 412.3 |
| C-H | CC(C)C1COC(=O)[C]1Cl + hydrogen atom ([H]) | 380.0 |